# Calculated bonds broken and formed (gas phase, 298.15 K, bond dissociation enthalpies in kcal/mol, from a machine-learned potential, ±0.6 kcal/mol)

CC#Cc1ccc(CCO)cc1 + Br -> CC#CBr + OCCc1ccccc1
Broken: C-C in CC#Cc1ccc(CCO)cc1 139.8, Br-H in Br 87.2
Formed: C-Br in CC#CBr 95.5, C-H in OCCc1ccccc1 113.0
ΔH = 227.0 - 208.5 = 18.5 kcal/mol

CC(N)CCC(N)=O + Cl -> NC(=O)Cl + CCC(C)N
Broken: C-C in CC(N)CCC(N)=O 88.0, Cl-H in Cl 103.0
Formed: C-Cl in NC(=O)Cl 84.4, C-H in CCC(C)N 100.8
ΔH = 191.0 - 185.2 = 5.8 kcal/mol

CC(=O)N1CC(C(C)C)CC1=O + BrBr -> CC(=O)N1CC(Br)CC1=O + CC(C)Br
Broken: C-C in CC(=O)N1CC(C(C)C)CC1=O 86.7, Br-Br in BrBr 46.0
Formed: C-Br in CC(=O)N1CC(Br)CC1=O 67.9, C-Br in CC(C)Br 71.2
ΔH = 132.7 - 139.1 = -6.4 kcal/mol

C=CC(CF)SC=CNC(C)=O + N -> NF + C=CC(C)SC=CNC(C)=O
Broken: F-C in C=CC(CF)SC=CNC(C)=O 111.1, N-H in N 107.2
Formed: F-N in NF 69.7, C-H in C=CC(C)SC=CNC(C)=O 101.5
ΔH = 218.3 - 171.2 = 47.1 kcal/mol

COc1ccc(CCO[N+](=O)[O-])cc1 + F -> O=[N+]([O-])OCCF + COc1ccccc1
Broken: C-C in COc1ccc(CCO[N+](=O)[O-])cc1 104.7, F-H in F 136.3
Formed: C-F in O=[N+]([O-])OCCF 111.4, C-H in COc1ccccc1 113.7
ΔH = 241.0 - 225.1 = 15.9 kcal/mol